Conformers, computed (isolated molecules, atoms numbered as in the SMILES, hydrogens last, from a machine-learned potential, ±0.4 kJ/mol)

**CCn1ncc(N(C)CO[C@@H]2CCCC[C@H]2C#Cn2cnnc2)n1**

conformer: shape, ΔE (kJ/mol)
- 1: C1-C2-N3-N4 -100°; C5-C6-N7-C8 -15°; C6-N7-C9-O10 80°; N7-C9-O10-C11 -98°; C9-O10-C11-C12 -94°; O10 on C11 equatorial; C17 on C16 equatorial, 0.00
- 2: C1-C2-N3-N4 105°; C5-C6-N7-C8 -9°; C6-N7-C9-O10 92°; N7-C9-O10-C11 -69°; C9-O10-C11-C12 -76°; O10 on C11 equatorial; C17 on C16 equatorial, 3.10
- 3: C1-C2-N3-N4 95°; C5-C6-N7-C8 168°; C6-N7-C9-O10 61°; N7-C9-O10-C11 65°; C9-O10-C11-C12 -100°; O10 on C11 axial; C17 on C16 axial, 15.70
- 4: C1-C2-N3-N4 100°; C5-C6-N7-C8 -165°; C6-N7-C9-O10 71°; N7-C9-O10-C11 66°; C9-O10-C11-C12 -149°; O10 on C11 axial; C17 on C16 axial, 16.27
- 5: C1-C2-N3-N4 105°; C5-C6-N7-C8 -14°; C6-N7-C9-O10 75°; N7-C9-O10-C11 -153°; C9-O10-C11-C12 74°; O10 on C11 equatorial; C17 on C16 equatorial, 20.56

**C=CS(=O)(=O)CCC(C)C**

- 1: C1-C2-S3-O4 -133°; C2-S3-C6-C7 -68°; S3-C6-C7-C8 177°; C6-C7-C8-C9 62°, 0.00
- 2: C1-C2-S3-O4 133°; C2-S3-C6-C7 -177°; S3-C6-C7-C8 -174°; C6-C7-C8-C9 -61°, 0.83
- 3: C1-C2-S3-O4 -1°; C2-S3-C6-C7 -56°; S3-C6-C7-C8 -64°; C6-C7-C8-C9 -56°, 2.76
- 4: C1-C2-S3-O4 132°; C2-S3-C6-C7 67°; S3-C6-C7-C8 83°; C6-C7-C8-C9 -169°, 3.02
- 5: C1-C2-S3-O4 3°; C2-S3-C6-C7 -63°; S3-C6-C7-C8 -172°; C6-C7-C8-C9 -62°, 3.95

**O=[N+]([O-])c1ccc(/C=C\c2ccc(F)cc2)cc1**

- 1: O1-N2-C4-C5 -1°; C6-C7-C8-C9 142°; C8-C9-C10-C11 143°, 0.00
- 2: O1-N2-C4-C5 -180°; C6-C7-C8-C9 39°; C8-C9-C10-C11 44°, 0.13

**C[Si](C)(C)C/N=C/c1ccc(C(F)(F)F)cc1**

- 1: C1-Si2-C5-N6 61°; Si2-C5-N6-C7 -105°; N6-C7-C8-C9 -178°; C10-C11-C12-F13 -131°, 0.00
- 2: C1-Si2-C5-N6 177°; Si2-C5-N6-C7 105°; N6-C7-C8-C9 -1°; C10-C11-C12-F13 50°, 0.04
- 3: C1-Si2-C5-N6 61°; Si2-C5-N6-C7 -105°; N6-C7-C8-C9 0°; C10-C11-C12-F13 35°, 0.09
- 4: C1-Si2-C5-N6 -177°; Si2-C5-N6-C7 109°; N6-C7-C8-C9 -178°; C10-C11-C12-F13 166°, 0.38